**Calculated bonds broken and formed (gas phase, 298.15 K, bond dissociation enthalpies in kcal/mol, from a machine-learned potential, ±0.5 kcal/mol)**

CN(C)C=CC=CC=O + hydrogen sulfide, S -> CN(C)C=CS + acrolein, C=CC=O
Broken: C-C in CN(C)C=CC=CC=O 122.8, S-H in hydrogen sulfide, S 90.9
Formed: C-S in CN(C)C=CS 87.4, C-H in acrolein, C=CC=O 111.9
ΔH = 213.7 - 199.3 = 14.4 kcal/mol

C#CCNCC(C)=O + ammonia, N -> C#CCNCC(N)=O + methane, C
Broken: C-C in C#CCNCC(C)=O 85.2, N-H in ammonia, N 107.2
Formed: C-N in C#CCNCC(N)=O 100.3, C-H in methane, C 104.7
ΔH = 192.4 - 205.0 = -12.6 kcal/mol